## Geometry (computed, isolated molecules, Å, at the energy minimum)

18
C7H8N2S
N -0.10 -1.89 1.05
H 3.49 1.38 -1.22
N -2.47 0.48 1.89
S 1.92 -0.36 -0.57
C -0.69 -0.74 0.37
H -0.48 2.17 0.35
H -1.86 -0.41 -1.42
C 2.49 1.23 -0.84
H -0.68 -1.74 -1.52
C -1.41 -1.24 -0.88
C 1.58 2.18 -0.48
H -0.81 -2.56 1.29
H 0.36 -1.59 1.91
C 0.37 1.60 0.01
C 0.41 0.23 0.01
H -2.19 -1.95 -0.61
H 1.75 3.24 -0.56
C -1.68 -0.03 1.22
SMILES: C[C@](N)(C#N)c1cccs1

17
C5H10N2
C -0.53 -1.10 1.50
H 0.18 -1.45 2.24
C 0.17 -0.27 0.43
H -1.30 -0.68 -1.06
C -0.24 1.07 -1.72
N 2.00 -1.76 -0.76
H 1.34 1.42 0.41
H -1.01 -1.96 1.05
H 0.57 0.55 -2.23
N 0.78 0.89 1.07
H -1.00 1.32 -2.46
H -1.61 0.76 -0.08
C -0.84 0.21 -0.62
H 1.41 0.59 1.81
H -1.27 -0.48 1.99
H 0.14 2.01 -1.33
C 1.19 -1.12 -0.24
SMILES: CC[C@](C)(N)C#N

23
C7H14N2
C -1.08 1.09 1.19
H 2.10 -0.84 -0.67
C -0.90 -1.27 0.57
H 1.39 0.71 1.92
C -2.05 -1.23 -0.43
H -1.69 -1.10 -1.45
H 2.18 1.64 0.07
H 1.53 2.23 -1.44
H 0.71 -1.40 -1.61
H 1.74 -0.11 -2.24
H -1.29 -1.51 1.56
H -2.74 -0.42 -0.20
H -0.41 0.78 -1.28
C -0.13 0.05 0.70
H -0.18 -2.04 0.31
H 0.59 -0.58 2.50
C 1.30 -0.52 -1.33
H 0.69 2.60 0.06
C 0.45 0.55 -0.65
N 0.96 -0.16 1.66
C 1.26 1.83 -0.47
H -2.61 -2.17 -0.39
N -1.81 1.89 1.59
SMILES: CC[C@](N)(C#N)C(C)C

19
C6H10N2O
C -1.90 -1.14 -0.04
C -0.62 -0.89 -0.70
C 0.17 0.40 -0.56
H 1.96 1.11 0.35
H 1.16 1.60 -1.89
C 1.00 -0.18 1.79
C -0.70 1.46 -0.01
N -1.34 2.32 0.43
C 1.37 0.19 0.36
H 0.46 -1.12 1.83
H 1.99 -0.58 -0.10
H -0.14 0.84 -2.53
N 0.65 0.73 -1.90
H 1.90 -0.29 2.40
H -2.32 -0.37 0.59
H -2.19 -2.16 0.15
H 0.01 -1.73 -0.99
H 0.38 0.59 2.25
O -1.83 -0.79 -1.43
SMILES: CC[C@](N)(C#N)[C@H]1CO1

19
C6H10N2O
H -0.71 -1.46 -0.54
H 0.36 1.10 -1.96
H 2.17 -1.21 -0.91
H -1.44 -1.27 1.84
H 2.15 -0.52 -2.62
H -2.85 -1.34 0.79
N -0.74 2.76 0.89
C -1.98 -0.74 1.06
H 0.53 -0.24 2.00
N 0.98 -0.22 1.10
H -1.69 -0.05 -0.96
H -2.34 0.20 1.46
O 2.26 0.91 -1.05
H 1.83 0.33 1.19
C -1.10 -0.51 -0.16
C 1.93 -0.39 -1.57
C 0.12 0.38 0.11
C -0.36 1.73 0.53
C 0.89 0.56 -1.19
SMILES: CC[C@](N)(C#N)[C@@H]1CO1

22
C6H13N3
H 1.58 0.91 -2.05
H 1.74 -1.70 -0.44
C -2.00 -0.31 0.65
H 0.86 -0.64 -2.50
H 2.66 -0.25 -0.05
H 1.47 1.68 0.87
N -2.24 1.11 0.92
H -0.17 1.74 0.87
H -1.82 -0.80 1.61
H -0.93 0.06 -1.18
H -0.73 -1.56 -0.52
C 0.70 -0.67 1.68
C 1.73 -0.61 -0.52
N 0.82 -1.12 2.74
C 0.57 -0.07 0.33
H -2.95 1.22 1.63
C 1.69 -0.17 -1.97
H 2.60 -0.47 -2.48
N 0.64 1.38 0.38
H -2.85 -0.80 0.19
H -2.58 1.58 0.09
C -0.79 -0.50 -0.26
SMILES: CC[C@](N)(C#N)CCN